Computed bond dissociation enthalpies (isolated molecules, 298.15 K, some bonds left out, from a machine-learned potential, ±0.02 eV)

**COCOCS(C)=O**

bond,radicals formed,bond dissociation enthalpy (eV)
C-S,[CH2]OCOC + C[S]=O,2.181
C-S,COCOC[S]=O + methyl radical ([CH3]),2.425
C-O,methyl radical ([CH3]) + CS(=O)COC[O],3.548
C-O,COC[O] + [CH2]S(C)=O,3.628
C-O,methoxy radical (C[O]) + [CH2]OCS(C)=O,3.909
C-H,COCO[CH]S(C)=O + hydrogen atom ([H]),4.198
C-H,[CH2]OCOCS(C)=O + hydrogen atom ([H]),4.253
C-H,CO[CH]OCS(C)=O + hydrogen atom ([H]),4.273
C-H,[CH2]S(=O)COCOC + hydrogen atom ([H]),4.427

**COCOCc1ccc(C)cc1**

bond,radicals formed,bond dissociation enthalpy (eV)
C-O,COC[O] + [CH2]c1ccc(C)cc1,3.139
C-O,methyl radical ([CH3]) + Cc1ccc(COC[O])cc1,3.594
C-H,COCO[CH]c1ccc(C)cc1 + hydrogen atom ([H]),3.746
C-O,[CH2]OC + Cc1ccc(C[O])cc1,3.860
C-O,methoxy radical (C[O]) + [CH2]OCc1ccc(C)cc1,3.867
C-H,[CH2]c1ccc(COCOC)cc1 + hydrogen atom ([H]),3.875
C-H,[CH2]OCOCc1ccc(C)cc1 + hydrogen atom ([H]),4.201
C-H,CO[CH]OCc1ccc(C)cc1 + hydrogen atom ([H]),4.242
C-C,[CH2]OCOC + Cc1cc[c]cc1,4.345
C-C,COCOCc1cc[c]cc1 + methyl radical ([CH3]),4.480
C-H,COCOCc1c[c]c(C)cc1 + hydrogen atom ([H]),4.880
C-H,COCOCc1[c]cc(C)cc1 + hydrogen atom ([H]),4.893

**COCOCc1ccc(F)cc1**

bond,radicals formed,bond dissociation enthalpy (eV)
C-O,COC[O] + [CH2]c1ccc(F)cc1,3.153
C-O,methyl radical ([CH3]) + [O]COCc1ccc(F)cc1,3.605
C-H,COCO[CH]c1ccc(F)cc1 + hydrogen atom ([H]),3.754
C-O,[CH2]OC + [O]Cc1ccc(F)cc1,3.868
C-O,methoxy radical (C[O]) + [CH2]OCc1ccc(F)cc1,3.875
C-H,[CH2]OCOCc1ccc(F)cc1 + hydrogen atom ([H]),4.207
C-H,CO[CH]OCc1ccc(F)cc1 + hydrogen atom ([H]),4.218
C-C,[CH2]OCOC + Fc1cc[c]cc1,4.369
C-H,COCOCc1[c]cc(F)cc1 + hydrogen atom ([H]),4.912
C-H,COCOCc1c[c]c(F)cc1 + hydrogen atom ([H]),4.996
C-F,COCOCc1cc[c]cc1 + fluorine atom ([F]),5.491

**COCOCc1ccccc1**

bond,radicals formed,bond dissociation enthalpy (eV)
C-O,COC[O] + benzyl radical ([CH2]c1ccccc1),3.143
C-O,methyl radical ([CH3]) + [O]COCc1ccccc1,3.598
C-H,COCO[CH]c1ccccc1 + hydrogen atom ([H]),3.637
C-O,[CH2]OC + [O]Cc1ccccc1,3.856
C-O,methoxy radical (C[O]) + [CH2]OCc1ccccc1,3.869
C-H,[CH2]OCOCc1ccccc1 + hydrogen atom ([H]),4.204
C-H,CO[CH]OCc1ccccc1 + hydrogen atom ([H]),4.223
C-C,[CH2]OCOC + phenyl radical ([c]1ccccc1),4.328
C-H,COCOCc1c[c]ccc1 + hydrogen atom ([H]),4.880
C-H,COCOCc1cc[c]cc1 + hydrogen atom ([H]),4.891
C-H,COCOCc1[c]cccc1 + hydrogen atom ([H]),4.896

**COCOCc1cccs1**

bond,radicals formed,bond dissociation enthalpy (eV)
C-O,COC[O] + [CH2]c1cccs1,3.039
C-O,methyl radical ([CH3]) + [O]COCc1cccs1,3.599
C-H,COCO[CH]c1cccs1 + hydrogen atom ([H]),3.727
C-O,methoxy radical (C[O]) + [CH2]OCc1cccs1,3.881
C-O,[CH2]OC + [O]Cc1cccs1,3.916
C-H,[CH2]OCOCc1cccs1 + hydrogen atom ([H]),4.205
C-H,CO[CH]OCc1cccs1 + hydrogen atom ([H]),4.234
C-C,[CH2]OCOC + [c]1cccs1,4.561
C-H,COCOCc1c[c]cs1 + hydrogen atom ([H]),5.007
C-H,COCOCc1[c]ccs1 + hydrogen atom ([H]),5.017
C-H,COCOCc1cc[c]s1 + hydrogen atom ([H]),5.092

**COCOCc1ccncc1**

bond,radicals formed,bond dissociation enthalpy (eV)
C-O,COC[O] + [CH2]c1ccncc1,3.167
C-O,methyl radical ([CH3]) + [O]COCc1ccncc1,3.612
C-H,COCO[CH]c1ccncc1 + hydrogen atom ([H]),3.613
C-O,[CH2]OC + [O]Cc1ccncc1,3.858
C-O,methoxy radical (C[O]) + [CH2]OCc1ccncc1,3.874
C-H,[CH2]OCOCc1ccncc1 + hydrogen atom ([H]),4.219
C-H,CO[CH]OCc1ccncc1 + hydrogen atom ([H]),4.223
C-C,[CH2]OCOC + [c]1ccncc1,4.310
C-H,COCOCc1c[c]ncc1 + hydrogen atom ([H]),4.649
C-H,COCOCc1[c]cncc1 + hydrogen atom ([H]),4.904

**COCOc1ccccc1**

bond,radicals formed,bond dissociation enthalpy (eV)
C-O,[CH2]OC + phenoxy radical ([O]c1ccccc1),3.005
C-O,methyl radical ([CH3]) + [O]COc1ccccc1,3.646
C-O,methoxy radical (C[O]) + [CH2]Oc1ccccc1,3.872
C-H,CO[CH]Oc1ccccc1 + hydrogen atom ([H]),4.228
C-H,[CH2]OCOc1ccccc1 + hydrogen atom ([H]),4.233
C-O,COC[O] + phenyl radical ([c]1ccccc1),4.353
C-H,COCOc1c[c]ccc1 + hydrogen atom ([H]),4.875
C-H,COCOc1[c]cccc1 + hydrogen atom ([H]),4.909
C-H,COCOc1cc[c]cc1 + hydrogen atom ([H]),4.924

**COCS(C)(=O)=O**

bond,radicals formed,bond dissociation enthalpy (eV)
C-S,[CH2]OC + C[S](=O)=O,2.905
C-S,COC[S](=O)=O + methyl radical ([CH3]),3.080
C-O,methyl radical ([CH3]) + CS(=O)(=O)C[O],3.746
C-O,methoxy radical (C[O]) + [CH2]S(C)(=O)=O,3.764
C-H,CO[CH]S(C)(=O)=O + hydrogen atom ([H]),4.182
C-H,[CH2]OCS(C)(=O)=O + hydrogen atom ([H]),4.254
C-H,[CH2]S(=O)(=O)COC + hydrogen atom ([H]),4.560